Calculated reaction energies (gas phase, 298.15 K, from a machine-learned potential, ±0.5 kcal/mol):

| reaction | type | heat of reaction (kcal/mol) | Gibbs energy of reaction (kcal/mol) | log10 K |
| --- | --- | --- | --- | --- |
| C#CC=CCC + Cl -> C#CCC(Cl)CC | addition of hydrogen chloride to the C=C bond | -13.6 | -2.6 | 1.9 |